Distorted molecules, calculated positions (Å) and forces (eV/Å, ±0.009). Atoms in the order of the SMILES, hydrogens last

C(=C/C1CCC1)/C=N/c1cccs1

Energy above the relaxed shape: 0.598 eV

atom  x (Å)   y (Å)   z (Å)   Fx (eV/Å)  Fy (eV/Å)  Fz (eV/Å)
C1    0.273   -1.382  1.168   0.216      -0.581     2.649
C2    -0.162  -0.430  2.069   0.703      -0.532     -2.527
C3    -0.601  0.952   1.707   -0.403     -0.978     -0.037
C4    0.037   2.121   2.465   -0.489     -0.018     0.437
C5    -1.369  2.751   2.531   -0.068     1.490      0.409
C6    -1.981  1.395   2.300   -0.628     -0.720     -0.856
C7    0.385   -1.226  -0.263  -0.052     -1.194     2.214
N8    0.793   -2.211  -0.942  0.429      -1.361     0.701
C9    0.974   -2.052  -2.258  0.532      1.147      -3.209
C10   1.297   -0.913  -3.003  -0.110     -0.647     -0.995
C11   1.387   -1.158  -4.457  -0.552     -0.502     3.786
C12   1.123   -2.443  -4.732  -0.042     -2.053     -1.783
S13   0.836   -3.418  -3.336  -0.065     0.219      -0.029
H14   0.634   -2.387  1.617   -0.703     1.724      -1.073
H15   -0.157  -0.661  3.108   -0.030     -0.218     0.665
H16   -0.564  1.135   0.623   -0.115     -0.083     0.399
H17   0.852   2.638   1.993   0.225      0.289      -0.167
H18   0.330   1.801   3.459   0.199      -0.079     0.148
H19   -1.533  3.436   1.692   -0.030     -0.134     0.123
H20   -1.677  3.252   3.458   0.265      0.027      -0.294
H21   -2.214  0.891   3.242   0.243      -0.059     -0.108
H22   -2.876  1.303   1.649   0.614      0.121      0.337
H23   0.084   -0.340  -0.697  -0.588     2.005      -1.045
H24   1.480   0.059   -2.566  0.026      -0.089     0.063
H25   1.610   -0.425  -5.140  0.458      1.458      -1.445
H26   1.125   -2.943  -5.754  -0.038     0.772      1.636

Bond to hydrogen, length, relaxed length, force on H away from its neighbour:
C1–H14 1.158 1.082 -2.131
C2–H15 1.064 1.087 0.696
C3–H16 1.100 1.090 -0.411
C4–H17 1.074 1.088 0.383
C4–H18 1.085 1.090 0.213
C5–H19 1.095 1.089 -0.174
C5–H20 1.098 1.088 -0.310
C6–H21 1.093 1.090 -0.118
C6–H22 1.111 1.088 -0.702
C7–H23 1.031 1.092 2.333
C10–H24 1.081 1.079 -0.050
C11–H25 1.026 1.079 2.102
C12–H26 1.138 1.077 -1.809

C=C[C@@H](O/C=C\CCO)N(C)C

Energy above the relaxed shape: 1.467 eV

atom  x (Å)   y (Å)   z (Å)   Fx (eV/Å)  Fy (eV/Å)  Fz (eV/Å)
C1    0.081   -2.297  1.107   -2.038     2.728      1.251
C2    0.658   -2.148  -0.059  2.386      -4.153     -0.836
C3    0.631   -1.080  -1.014  0.475      3.175      -0.405
O4    -0.200  -0.011  -0.478  1.753      0.514      -0.128
C5    -1.508  -0.042  -0.721  1.020      -3.813     -1.278
C6    -2.308  0.762   -0.111  -1.798     1.092      0.258
C7    -1.972  1.885   0.760   4.006      0.412      0.111
C8    -1.419  1.473   2.124   -1.359     -1.608     -0.043
O9    -2.474  0.674   2.739   0.686      1.252      1.299
N10   1.966   -0.577  -1.358  -0.658     0.584      2.019
C11   2.628   0.050   -0.189  2.508      -5.623     0.701
C12   1.953   0.430   -2.388  -0.866     -0.701     -0.326
H13   -0.535  -1.414  1.499   0.816      -1.479     -0.459
H14   0.117   -3.159  1.731   0.309      -0.472     0.088
H15   1.318   -3.023  -0.419  -1.057     1.308      0.467
H16   0.229   -1.294  -1.972  -0.734     -0.924     -0.821
H17   -1.848  -0.967  -1.292  0.225      1.483      0.490
H18   -3.323  0.590   -0.333  -1.144     -0.018     -0.141
H19   -1.145  2.514   0.345   -0.493     -0.440     -0.259
H20   -2.776  2.517   0.822   -2.009     1.467      0.663
H21   -0.541  0.796   2.026   -0.254     0.853      -0.098
H22   -1.200  2.325   2.787   -0.204     -0.458     -0.279
H23   -2.676  -0.045  2.163   -0.016     -0.572     -0.683
H24   2.652   -0.853  0.637   -0.184     2.579      -1.557
H25   2.232   0.933   0.201   -0.807     1.413      0.422
H26   3.718   0.108   -0.478  -1.156     0.529      0.404
H27   1.462   -0.001  -3.244  -0.482     0.125      -0.492
H28   2.965   0.545   -2.680  0.955      0.680      -0.226
H29   1.469   1.359   -2.077  0.120      0.067      -0.143

Bond to hydrogen, length, relaxed length, force on H away from its neighbour:
C1–H13 1.146 1.081 -1.736
C1–H14 1.065 1.080 0.444
C2–H15 1.154 1.084 -1.743
C3–H16 1.061 1.096 1.206
C5–H17 1.139 1.084 -1.517
C6–H18 1.053 1.081 1.135
C7–H19 1.119 1.093 -0.516
C7–H20 1.025 1.089 2.522
C8–H21 1.113 1.094 -0.711
C8–H22 1.102 1.089 -0.563
O9–H23 0.943 0.962 0.857
C11–H24 1.224 1.087 -2.957
C11–H25 1.043 1.096 1.660
C11–H26 1.129 1.088 -1.192
C12–H27 1.077 1.090 0.561
C12–H28 1.060 1.088 1.048
C12–H29 1.093 1.096 -0.037